Bond lengths and angles (computed, isolated molecules, atoms numbered as in the SMILES, hydrogens last):

C#Cc1cccc(C(=O)NCSC)c1

| bond | length (Å) |
| --- | --- |
| C1#C2 | 1.207 |
| C2-C3 | 1.431 |
| C3:C4 | 1.397 |
| C4:C5 | 1.389 |
| C5:C6 | 1.388 |
| C6:C7 | 1.394 |
| C7-C8 | 1.498 |
| C8=O9 | 1.220 |
| C8-N10 | 1.361 |
| N10-C11 | 1.439 |
| C11-S12 | 1.808 |
| S12-C13 | 1.801 |
| C7:C14 | 1.392 |
| C14:C3 | 1.398 |

| angle | value (degrees) |
| --- | --- |
| C1-C2-C3 | 179.8 |
| C2-C3-C4 | 120.5 |
| C2-C3-C14 | 120.0 |
| C4-C3-C14 | 119.4 |
| C3-C4-C5 | 120.1 |
| C4-C5-C6 | 120.3 |
| C5-C6-C7 | 120.1 |
| C6-C7-C8 | 117.3 |
| C6-C7-C14 | 119.7 |
| C8-C7-C14 | 123.0 |
| C7-C8-O9 | 121.4 |
| C7-C8-N10 | 115.9 |
| O9-C8-N10 | 122.7 |
| C8-N10-C11 | 121.8 |

C=CCNC(=O)c1cccc(C(=O)O)c1

| bond | length (Å) |
| --- | --- |
| C1=C2 | 1.331 |
| C2-C3 | 1.495 |
| C3-N4 | 1.452 |
| N4-C5 | 1.357 |
| C5=O6 | 1.220 |
| C5-C7 | 1.500 |
| C7:C8 | 1.396 |
| C8:C9 | 1.388 |
| C9:C10 | 1.390 |
| C10:C11 | 1.393 |
| C11-C12 | 1.483 |
| C12=O13 | 1.205 |
| C12-O14 | 1.348 |
| C11:C15 | 1.394 |
| C15:C7 | 1.390 |

| angle | value (degrees) |
| --- | --- |
| C1-C2-C3 | 123.5 |
| C2-C3-N4 | 110.5 |
| C3-N4-C5 | 121.9 |
| N4-C5-O6 | 122.9 |
| N4-C5-C7 | 116.0 |
| O6-C5-C7 | 121.1 |
| C5-C7-C8 | 117.2 |
| C5-C7-C15 | 123.3 |
| C8-C7-C15 | 119.4 |
| C7-C8-C9 | 120.4 |
| C8-C9-C10 | 120.2 |
| C9-C10-C11 | 119.5 |
| C10-C11-C12 | 122.1 |
| C10-C11-C15 | 120.3 |